Conformers, computed (isolated molecules, atoms numbered as in the SMILES, hydrogens last, ±0.4 kJ/mol)

C[C@@H](O)/C=C/C(=O)P(C)C:

conformer: shape, ΔE (kJ/mol)
- 1: C1-C2-O3-H15 -176°; C1-C2-C4-C5 -114°; C4-C5-C6-O7 162°; C5-C6-P8-C9 -72°, 0.0
- 2: C1-C2-O3-H15 -175°; C1-C2-C4-C5 -112°; C4-C5-C6-O7 11°; C5-C6-P8-C9 162°, 0.5
- 3: C1-C2-O3-H15 -51°; C1-C2-C4-C5 112°; C4-C5-C6-O7 164°; C5-C6-P8-C9 -68°, 3.9
- 4: C1-C2-O3-H15 61°; C1-C2-C4-C5 3°; C4-C5-C6-O7 -165°; C5-C6-P8-C9 70°, 4.6
- 5: C1-C2-O3-H15 179°; C1-C2-C4-C5 120°; C4-C5-C6-O7 -180°; C5-C6-P8-C9 -132°, 6.8

C[C@@H](O)/C=C\C(=O)P(C)C:

- 1: C1-C2-O3-H15 -170°; C1-C2-C4-C5 166°; C4-C5-C6-O7 25°; C5-C6-P8-C9 58°; hydrogen bond O3-H···O7 2.01 Å, 0.0
- 2: C1-C2-O3-H15 64°; C1-C2-C4-C5 -91°; C4-C5-C6-O7 15°; C5-C6-P8-C9 60°; hydrogen bond O3-H···O7 1.82 Å, 4.3
- 3: C1-C2-O3-H15 64°; C1-C2-C4-C5 -95°; C4-C5-C6-O7 21°; C5-C6-P8-C9 59°; hydrogen bond O3-H···O7 1.83 Å, 4.3
- 4: C1-C2-O3-H15 65°; C1-C2-C4-C5 -77°; C4-C5-C6-O7 -10°; C5-C6-P8-C9 -164°; hydrogen bond O3-H···O7 1.82 Å, 5.3
- 5: C1-C2-O3-H15 -61°; C1-C2-C4-C5 81°; C4-C5-C6-O7 -4°; C5-C6-P8-C9 61°, 9.0

C[C@@H](O)/C=C/C(=O)S(C)(=O)=O:

- 1: C1-C2-O3-H16 -171°; C1-C2-C4-C5 -111°; C4-C5-C6-O7 -178°; C5-C6-S8-C9 -180°, 0.0
- 2: C1-C2-O3-H16 -56°; C1-C2-C4-C5 -122°; C4-C5-C6-O7 176°; C5-C6-S8-C9 -180°, 0.6
- 3: C1-C2-O3-H16 -173°; C1-C2-C4-C5 -112°; C4-C5-C6-O7 0°; C5-C6-S8-C9 -179°, 2.6
- 4: C1-C2-O3-H16 177°; C1-C2-C4-C5 117°; C4-C5-C6-O7 179°; C5-C6-S8-C9 -179°, 3.4
- 5: C1-C2-O3-H16 -57°; C1-C2-C4-C5 -121°; C4-C5-C6-O7 1°; C5-C6-S8-C9 -180°, 4.2